Computed acidities of CC(=O)c1ncccc1F (isolated molecules, 298.15 K, machine-learned potential, ±2 kJ/mol)

| ion formed | atom | deprotonation enthalpy (kJ/mol) |
| --- | --- | --- |
| [CH2-]C(=O)c1ncccc1F | C | 1515.4 |